## Reaction enthalpies from bond strengths, calculated (isolated molecules, 298.15 K, bond dissociation enthalpies in kJ/mol, ±2 kJ/mol)

NC(=O)C1CCCSC1 + O -> NC(=O)O + C1CCSCC1; broken C-C in NC(=O)C1CCCSC1 356.3, O-H in O 496.4; formed C-O in NC(=O)O 457.1, C-H in C1CCSCC1 410.8; ΔH 852.7 - 867.9 = -15.2 kJ/mol

CS(=O)CC=NO + Cl -> O=S(CCl)CC=NO + [H][H]; broken C-H in CS(=O)CC=NO 426.8, Cl-H in Cl 431.1; formed C-Cl in O=S(CCl)CC=NO 341.2, H-H in [H][H] 435.4; ΔH 857.9 - 776.6 = 81.3 kJ/mol

CC(CBr)C(C)(C)C + BrBr -> Br + CC(C(Br)Br)C(C)(C)C; broken H-C in CC(CBr)C(C)(C)C 410.4, Br-Br in BrBr 192.5; formed H-Br in Br 364.7, C-Br in CC(C(Br)Br)C(C)(C)C 266.3; ΔH 602.9 - 631.0 = -28.1 kJ/mol